## Computed conformers of C[C@@H]1CCC[C@@H](OC[C@@]23CC[C@@H](/C=N\O)[C@H]2CCCN3)CC1 (isolated molecules, atoms numbered as in the SMILES, hydrogens last, ±0.004 eV)

conformer: shape | energy above the lowest (eV)
- 1: C5-C6-O7-C8 -171°; C6-O7-C8-C9 174°; O7-C8-C9-C10 -162°; C11-C12-C13-N14 -71°; C13-N14-O15-H42 -178°; C8 on C9 axial; C10 on C9 equatorial; C12 on C16 equatorial | 0.000
- 2: C5-C6-O7-C8 -63°; C6-O7-C8-C9 -165°; O7-C8-C9-C10 77°; C11-C12-C13-N14 -70°; C13-N14-O15-H42 -178°; C8 on C9 axial; C10 on C9 equatorial; C12 on C16 equatorial | 0.044
- 3: C5-C6-O7-C8 -155°; C6-O7-C8-C9 -176°; O7-C8-C9-C10 -51°; C11-C12-C13-N14 -67°; C13-N14-O15-H42 -179°; C8 on C9 axial; C10 on C9 equatorial; C12 on C16 equatorial | 0.050
- 4: C5-C6-O7-C8 69°; C6-O7-C8-C9 -165°; O7-C8-C9-C10 -51°; C11-C12-C13-N14 -156°; C13-N14-O15-H42 177°; C8 on C9 axial; C10 on C9 equatorial; C12 on C16 equatorial | 0.125
- 5: C5-C6-O7-C8 -64°; C6-O7-C8-C9 -169°; O7-C8-C9-C10 -41°; C11-C12-C13-N14 -154°; C13-N14-O15-H42 177°; C8 on C9 axial; C10 on C9 equatorial; C12 on C16 equatorial | 0.153